**Geometry and vibrations of COCC[C@@H](C(=O)O)c1ccc([N+](=O)[O-])cc1, C11H13NO5, computed (gas phase, Å, at the energy minimum)**

Vibrational wavenumbers, cm⁻¹: 27, 32, 34, 58, 65, 81, 106, 131, 152, 162, 232, 246, 287, 316, 325, 342, 384, 418, 470, 516, 528, 553, 586, 634, 655, 663, 708, 753, 764, 797, 855, 863, 875, 883, 915, 978, 990, 1003, 1036, 1044, 1089, 1110, 1125, 1134, 1159, 1175, 1187, 1200, 1210, 1225, 1251, 1275, 1290, 1325, 1344, 1363, 1377, 1387, 1411, 1429, 1456, 1482, 1483, 1500, 1513, 1529, 1534, 1585, 1648, 1655, 1809, 2985, 2997, 3022, 3054, 3060, 3102, 3116, 3142, 3187, 3196, 3234, 3235, 3765
Zero-point energy: 148.4 kcal/mol
Entropy at 298.15 K (vibrations below 60 cm^-1 counted as 60): 548.6 J/(mol K)
Rotational constants (GHz): 0.617, 0.288, 0.225

30
COCC[C@@H](C(=O)O)c1ccc([N+](=O)[O-])cc1
C 1.0263 1.8451 2.9733
C 1.6689 0.0869 1.5825
C -1.1088 0.8121 -0.3476
H 3.2033 0.1689 0.0943
C -2.7353 -0.9257 -0.4574
H -0.8364 1.8353 -0.1296
N -4.1220 -1.3760 -0.2859
H -2.0747 -2.8558 -1.0939
C -2.4232 0.3960 -0.1835
C -0.1274 -0.0791 -0.7788
O 2.4338 -1.0134 -2.5221
H 0.6933 -0.3884 1.7442
O 1.5353 0.9261 -3.1907
O -4.9463 -0.5478 0.0730
C 1.3105 0.3800 -0.8983
C -1.7843 -1.8376 -0.8894
H 1.3269 1.4652 -0.8207
H 0.0251 1.4278 3.1190
H 2.3581 -0.3023 2.3403
H 0.9728 2.9292 3.0079
H -3.1962 1.0705 0.1491
O 1.5444 1.4874 1.7122
H 1.8667 0.5883 -4.0326
C 2.1913 -0.2236 0.1985
H 0.2808 -2.0995 -1.3879
H 2.2475 -1.3043 0.0656
C -0.4755 -1.4045 -1.0473
O -4.3680 -2.5517 -0.5120
H 1.6741 1.4907 3.7802
C 1.8388 0.0002 -2.2622